Vibrations (computed, isolated molecules, harmonic)

C=C[C@@H](O/C=C\C(=O)O)c1ccco1, C10H10O4:

Frequencies (harmonic, cm-1): 27, 40, 53, 70, 84, 86, 149, 192, 218, 287, 352, 355, 378, 447, 563, 573, 604, 611, 619, 712, 752, 760, 770, 814, 815, 830, 884, 895, 905, 941, 970, 972, 1001, 1012, 1021, 1032, 1104, 1127, 1155, 1160, 1188, 1234, 1282, 1298, 1318, 1335, 1340, 1349, 1427, 1454, 1478, 1543, 1634, 1694, 1697, 1794, 3017, 3155, 3156, 3175, 3236, 3254, 3256, 3269, 3293, 3779
Zero-point energy: 115.8 kcal/mol
Entropy at 298.15 K (vibrations below 60 cm^-1 counted as 60): 488.9 J/(mol K)
Rotational constants (GHz): 1.176, 0.391, 0.330

C=C[C@@]1(C#N)CCCC[C@@H](C(F)(F)F)C1, C11H14F3N:

Frequencies (harmonic, cm-1): 56, 66, 71, 92, 124, 154, 166, 202, 219, 265, 270, 286, 311, 375, 389, 408, 447, 483, 526, 565, 571, 580, 636, 660, 678, 737, 759, 826, 881, 882, 923, 929, 959, 980, 1012, 1015, 1046, 1067, 1077, 1099, 1141, 1149, 1163, 1170, 1216, 1239, 1266, 1273, 1300, 1316, 1320, 1330, 1351, 1366, 1375, 1398, 1399, 1410, 1437, 1455, 1487, 1491, 1497, 1513, 1518, 1690, 2285, 3034, 3038, 3044, 3047, 3049, 3058, 3075, 3089, 3092, 3103, 3108, 3147, 3158, 3247
Zero-point energy: 148.2 kcal/mol
Entropy at 298.15 K (vibrations below 60 cm^-1 counted as 60): 498.8 J/(mol K)
Rotational constants (GHz): 0.854, 0.434, 0.367

CS(=O)(=O)COCOCCN, C5H13NO4S:

Frequencies (harmonic, cm-1): 27, 51, 92, 107, 129, 163, 199, 220, 247, 253, 304, 325, 335, 381, 444, 466, 504, 527, 624, 696, 759, 832, 872, 922, 941, 972, 982, 1001, 1006, 1104, 1110, 1146, 1172, 1176, 1196, 1228, 1272, 1295, 1336, 1345, 1347, 1355, 1381, 1411, 1438, 1454, 1460, 1461, 1479, 1507, 1512, 1517, 1655, 3001, 3021, 3029, 3032, 3062, 3087, 3098, 3118, 3127, 3165, 3187, 3512, 3598
Zero-point energy: 125.5 kcal/mol
Entropy at 298.15 K (vibrations below 60 cm^-1 counted as 60): 467.1 J/(mol K)
Rotational constants (GHz): 1.573, 0.611, 0.521